Computed dissociation curves (isolated molecules, molecules kept rigid in the shapes that they have in contact, zero with the same shapes far apart, ±0.4 kJ/mol)

C=C[SiH2]CCF and methanol, CO, F···H:

distance (Å),energy (kJ/mol)
1.59,-3.5
1.79,-16.2
1.99,-18.8
2.19,-17.5
2.39,-14.9
2.69,-11.1
2.99,-8.1
3.49,-4.9
3.99,-3.1
4.99,-1.4
5.99,-0.8
7.99,-0.3

N#C/C=C/[SiH3] and water, O, C···O:

distance (Å),energy (kJ/mol)
2.74,-12.3
2.94,-21.3
3.14,-23.4
3.34,-22.2
3.54,-19.8
3.84,-15.8
4.14,-12.3
4.64,-8.0
5.14,-5.4
6.14,-2.7
7.14,-1.6
9.14,-0.7

O=C[C@@H](F)Cl and hydrogen cyanide, C#N, O···H:

distance (Å),energy (kJ/mol)
1.73,-5.3
1.93,-13.8
2.13,-15.6
2.33,-14.7
2.53,-12.9
2.83,-10.1
3.13,-7.9
3.63,-5.3
4.13,-3.7
5.13,-2.0
6.13,-1.2
8.13,-0.5